Reaction enthalpies from bond strengths, computed (isolated molecules, 298.15 K, bond dissociation enthalpies in kJ/mol, ±2 kJ/mol)

NCC(=O)C(=O)[N+](=O)[O-] + OO (hydrogen peroxide) → NO (hydroxylamine) + O=C(CO)C(=O)[N+](=O)[O-]: ΔH -80 kJ/mol
  broken: N-C in NCC(=O)C(=O)[N+](=O)[O-] 335, O-O in OO (hydrogen peroxide) 210
  formed: N-O in NO (hydroxylamine) 266, C-O in O=C(CO)C(=O)[N+](=O)[O-] 359

O=C(CO)C(=O)C(F)F + CCl (chloromethane) → CC(=O)C(=O)CO + FC(F)Cl: ΔH -42 kJ/mol
  broken: C-C in O=C(CO)C(=O)C(F)F 329, C-Cl in CCl (chloromethane) 350
  formed: C-C in CC(=O)C(=O)CO 360, C-Cl in FC(F)Cl 361